# Conformers, calculated (gas phase, atoms numbered as in the SMILES, hydrogens last, ±0.4 kJ/mol)

## COC(=O)c1cc([C@@H]2CO2)no1

conformer	shape	relative energy (kJ/mol)
1	C1-O2-C3-O4 0°; O2-C3-C5-C6 180°; C6-C7-C8-C9 39°	0.00
2	C1-O2-C3-O4 0°; O2-C3-C5-C6 2°; C6-C7-C8-C9 42°	1.76

## COC(=O)c1cc(CC(C)=O)no1

conformer	shape	relative energy (kJ/mol)
1	C1-O2-C3-O4 0°; O2-C3-C5-C6 -179°; C6-C7-C8-C9 67°; C7-C8-C9-C10 80°	0.00
2	C1-O2-C3-O4 0°; O2-C3-C5-C6 -1°; C6-C7-C8-C9 -68°; C7-C8-C9-C10 -84°	1.07
3	C1-O2-C3-O4 1°; O2-C3-C5-C6 2°; C6-C7-C8-C9 53°; C7-C8-C9-C10 162°	1.20

## COC(=O)c1cc(CCO)on1

conformer	shape	relative energy (kJ/mol)
1	C1-O2-C3-O4 -1°; O2-C3-C5-C6 179°; C6-C7-C8-C9 116°; C7-C8-C9-O10 71°; C8-C9-O10-H21 -57°	0.00
2	C1-O2-C3-O4 0°; O2-C3-C5-C6 -180°; C6-C7-C8-C9 109°; C7-C8-C9-O10 -179°; C8-C9-O10-H21 -177°	3.19
3	C1-O2-C3-O4 0°; O2-C3-C5-C6 -180°; C6-C7-C8-C9 85°; C7-C8-C9-O10 -67°; C8-C9-O10-H21 172°	3.61
4	C1-O2-C3-O4 0°; O2-C3-C5-C6 -180°; C6-C7-C8-C9 17°; C7-C8-C9-O10 -63°; C8-C9-O10-H21 -67°	4.57
5	C1-O2-C3-O4 0°; O2-C3-C5-C6 2°; C6-C7-C8-C9 102°; C7-C8-C9-O10 -64°; C8-C9-O10-H21 66°	4.70

## COC(=O)c1cc(NC(C)=O)no1

conformer	shape	relative energy (kJ/mol)
1	C1-O2-C3-O4 1°; O2-C3-C5-C6 -180°; C6-C7-N8-C9 0°; C7-N8-C9-C10 179°	0.00
2	C1-O2-C3-O4 0°; O2-C3-C5-C6 0°; C6-C7-N8-C9 -1°; C7-N8-C9-C10 179°	0.42
3	C1-O2-C3-O4 0°; O2-C3-C5-C6 -180°; C6-C7-N8-C9 -179°; C7-N8-C9-C10 0°	12.13
4	C1-O2-C3-O4 0°; O2-C3-C5-C6 0°; C6-C7-N8-C9 179°; C7-N8-C9-C10 0°	14.28
5	C1-O2-C3-O4 0°; O2-C3-C5-C6 180°; C6-C7-N8-C9 1°; C7-N8-C9-C10 -1°	14.53

## COC(=O)c1cc(S)on1

conformer	shape	relative energy (kJ/mol)
1	C1-O2-C3-O4 0°; O2-C3-C5-C6 -180°; C6-C7-S8-H15 177°	0.00
2	C1-O2-C3-O4 0°; O2-C3-C5-C6 180°; C6-C7-S8-H15 1°	2.44
3	C1-O2-C3-O4 0°; O2-C3-C5-C6 1°; C6-C7-S8-H15 -179°	4.68
4	C1-O2-C3-O4 0°; O2-C3-C5-C6 0°; C6-C7-S8-H15 1°	7.57

## COC(=O)c1cc([SiH3])on1

conformer	shape	relative energy (kJ/mol)
1	C1-O2-C3-O4 0°; O2-C3-C5-C6 -180°	0.00
2	C1-O2-C3-O4 0°; O2-C3-C5-C6 0°	4.78
3	C1-O2-C3-O4 174°; O2-C3-C5-C6 163°	29.78